Calculated conformers (gas phase, atoms numbered as in the SMILES, hydrogens last, ±0.4 kJ/mol)

**C[C@@H]1[C@@H](C(F)F)OC[C@@H]1F**

| conformer | shape | energy above the lowest (kJ/mol) |
| --- | --- | --- |
| 1 | C2-C3-C4-F5 -64° | 0.00 |
| 2 | C2-C3-C4-F5 -178° | 4.33 |
| 3 | C2-C3-C4-F5 -67° | 8.67 |
| 4 | C2-C3-C4-F5 57° | 15.72 |

**C[C@@H]1[C@@H](N(C)CCC(=O)c2cccs2)CCC[C@]1(C)[N+](=O)[O-]**

| conformer | shape | energy above the lowest (kJ/mol) |
| --- | --- | --- |
| 1 | C2-C3-N4-C5 -153°; C3-N4-C6-C7 -147°; N4-C6-C7-C8 65°; C6-C7-C8-O9 56°; C7-C8-C10-C11 -179°; C1 on C2 equatorial; N4 on C3 equatorial; C19 on C18 equatorial; N20 on C18 axial | 0.00 |
| 2 | C2-C3-N4-C5 -156°; C3-N4-C6-C7 -155°; N4-C6-C7-C8 172°; C6-C7-C8-O9 -4°; C7-C8-C10-C11 -1°; C1 on C2 equatorial; N4 on C3 equatorial; C19 on C18 equatorial; N20 on C18 axial | 6.28 |
| 3 | C2-C3-N4-C5 -156°; C3-N4-C6-C7 -151°; N4-C6-C7-C8 179°; C6-C7-C8-O9 -92°; C7-C8-C10-C11 1°; C1 on C2 equatorial; N4 on C3 equatorial; C19 on C18 equatorial; N20 on C18 axial | 9.28 |
| 4 | C2-C3-N4-C5 -159°; C3-N4-C6-C7 -165°; N4-C6-C7-C8 -88°; C6-C7-C8-O9 -34°; C7-C8-C10-C11 -2°; C1 on C2 equatorial; N4 on C3 equatorial; C19 on C18 equatorial; N20 on C18 axial | 9.99 |
| 5 | C2-C3-N4-C5 -167°; C3-N4-C6-C7 66°; N4-C6-C7-C8 56°; C6-C7-C8-O9 -110°; C7-C8-C10-C11 7°; C1 on C2 equatorial; N4 on C3 equatorial; C19 on C18 equatorial; N20 on C18 axial | 20.79 |

**C[C@@H]1[C@H](N(C)CCC(=O)c2cccs2)CCC[C@]1(C)[N+](=O)[O-]**

| conformer | shape | energy above the lowest (kJ/mol) |
| --- | --- | --- |
| 1 | C2-C3-N4-C5 -128°; C3-N4-C6-C7 82°; N4-C6-C7-C8 -56°; C6-C7-C8-O9 100°; C7-C8-C10-C11 -2°; C1 on C2 axial; N4 on C3 equatorial; C19 on C18 axial; N20 on C18 equatorial | 0.00 |
| 2 | C2-C3-N4-C5 -178°; C3-N4-C6-C7 53°; N4-C6-C7-C8 68°; C6-C7-C8-O9 53°; C7-C8-C10-C11 -4°; C1 on C2 axial; N4 on C3 equatorial; C19 on C18 axial; N20 on C18 equatorial | 2.12 |
| 3 | C2-C3-N4-C5 -165°; C3-N4-C6-C7 -153°; N4-C6-C7-C8 177°; C6-C7-C8-O9 1°; C7-C8-C10-C11 0°; C1 on C2 axial; N4 on C3 equatorial; C19 on C18 axial; N20 on C18 equatorial | 5.84 |
| 4 | C2-C3-N4-C5 59°; C3-N4-C6-C7 173°; N4-C6-C7-C8 -160°; C6-C7-C8-O9 3°; C7-C8-C10-C11 1°; C1 on C2 axial; N4 on C3 equatorial; C19 on C18 axial; N20 on C18 equatorial | 6.16 |
| 5 | C2-C3-N4-C5 180°; C3-N4-C6-C7 58°; N4-C6-C7-C8 177°; C6-C7-C8-O9 -2°; C7-C8-C10-C11 -179°; C1 on C2 axial; N4 on C3 equatorial; C19 on C18 axial; N20 on C18 equatorial | 7.17 |

**C[C@@H]1[C@@H](N(/C=N/O)C(F)(F)F)CCN1C(F)(F)F**

| conformer | shape | energy above the lowest (kJ/mol) |
| --- | --- | --- |
| 1 | C2-C3-N4-C5 71°; C3-N4-C5-N6 -7°; C5-N6-O7-H25 179°; C3-N4-C8-F9 176°; C13-N14-C15-F16 69° | 0.00 |
| 2 | C2-C3-N4-C5 -118°; C3-N4-C5-N6 9°; C5-N6-O7-H25 180°; C3-N4-C8-F9 -153°; C13-N14-C15-F16 70° | 6.77 |
| 3 | C2-C3-N4-C5 71°; C3-N4-C5-N6 -8°; C5-N6-O7-H25 179°; C3-N4-C8-F9 -64°; C13-N14-C15-F16 -69° | 9.85 |
| 4 | C2-C3-N4-C5 59°; C3-N4-C5-N6 2°; C5-N6-O7-H25 179°; C3-N4-C8-F9 63°; C13-N14-C15-F16 56° | 10.48 |

**C[C@@H]1[C@@H](N(/C=N\O)C(F)(F)F)CCN1C(F)(F)F**

| conformer | shape | energy above the lowest (kJ/mol) |
| --- | --- | --- |
| 1 | C2-C3-N4-C5 26°; C3-N4-C5-N6 51°; C5-N6-O7-H25 179°; C3-N4-C8-F9 70°; C13-N14-C15-F16 70° | 0.00 |
| 2 | C2-C3-N4-C5 -107°; C3-N4-C5-N6 -48°; C5-N6-O7-H25 -177°; C3-N4-C8-F9 38°; C13-N14-C15-F16 70° | 1.25 |

**C[C@@H]1[C@H](N(/C=N/O)C(F)(F)F)CCN1C(F)(F)F**

| conformer | shape | energy above the lowest (kJ/mol) |
| --- | --- | --- |
| 1 | C2-C3-N4-C5 78°; C3-N4-C5-N6 -6°; C5-N6-O7-H25 179°; C3-N4-C8-F9 61°; C13-N14-C15-F16 57° | 0.00 |
| 2 | C2-C3-N4-C5 100°; C3-N4-C5-N6 -10°; C5-N6-O7-H25 178°; C3-N4-C8-F9 157°; C13-N14-C15-F16 -51° | 1.32 |
| 3 | C2-C3-N4-C5 94°; C3-N4-C5-N6 4°; C5-N6-O7-H25 -180°; C3-N4-C8-F9 -35°; C13-N14-C15-F16 74° | 3.12 |
| 4 | C2-C3-N4-C5 -75°; C3-N4-C5-N6 13°; C5-N6-O7-H25 -177°; C3-N4-C8-F9 -55°; C13-N14-C15-F16 -51° | 4.23 |